Calculated reaction enthalpies from bond strengths (isolated molecules, 298.15 K, bond dissociation enthalpies in kcal/mol, ±0.6 kcal/mol):

NC(=O)C1CN(C(N)=O)CCO1 + C (methane) → CC(N)=O (acetamide) + NC(=O)C1CNCCO1
Broken: C-N in NC(=O)C1CN(C(N)=O)CCO1 91.0, C-H in C (methane) 104.7
Formed: C-C in CC(N)=O (acetamide) 87.7, N-H in NC(=O)C1CNCCO1 95.7
ΔH = 195.7 - 183.4 = 12.3 kcal/mol